Tautomers (calculated, gas phase, 298.15 K, from a machine-learned potential, ±0.4 kcal/mol):

tautomer A             tautomer B             ΔH (A to B) (kcal/mol)  ΔG (A to B) (kcal/mol)
NC(CCC(=O)O)OC(F)(F)F  NC(CC=C(O)O)OC(F)(F)F  21.5                    22.3
COCSCC(C)=O            COCSC=C(C)O            5.5                     6.6
COCSCC(C)=O            C=C(O)CSCOC            11.8                    12.5